Conformers (calculated, isolated molecules, atoms numbered as in the SMILES, hydrogens last, machine-learned potential, ±0.004 eV)

C=C(C)C(=C)[C@H]1C[C@H](F)N(C(C)C)[C@@H]1NC(C)=O:

conformer: shape, energy above the lowest (eV)
1: C1-C2-C4-C5 174°; C2-C4-C6-C7 79°; C8-N10-C11-C12 45°; N10-C14-N15-C16 113°; C14-N15-C16-C17 -176°, 0.000
2: C1-C2-C4-C5 -173°; C2-C4-C6-C7 71°; C8-N10-C11-C12 67°; N10-C14-N15-C16 116°; C14-N15-C16-C17 -177°, 0.032
3: C1-C2-C4-C5 -51°; C2-C4-C6-C7 -47°; C8-N10-C11-C12 164°; N10-C14-N15-C16 116°; C14-N15-C16-C17 -180°, 0.050
4: C1-C2-C4-C5 49°; C2-C4-C6-C7 147°; C8-N10-C11-C12 46°; N10-C14-N15-C16 117°; C14-N15-C16-C17 -177°, 0.072

C=C(C)C(=C)[C@H]1C[C@@H](F)N(C(C)C)[C@H]1NC(C)=O:

1: C1-C2-C4-C5 -171°; C2-C4-C6-C7 161°; C8-N10-C11-C12 -75°; N10-C14-N15-C16 -121°; C14-N15-C16-C17 -170°, 0.000
2: C1-C2-C4-C5 -69°; C2-C4-C6-C7 150°; C8-N10-C11-C12 -175°; N10-C14-N15-C16 -134°; C14-N15-C16-C17 180°, 0.048
3: C1-C2-C4-C5 -174°; C2-C4-C6-C7 149°; C8-N10-C11-C12 -52°; N10-C14-N15-C16 -152°; C14-N15-C16-C17 13°, 0.071
4: C1-C2-C4-C5 168°; C2-C4-C6-C7 177°; C8-N10-C11-C12 46°; N10-C14-N15-C16 -122°; C14-N15-C16-C17 179°, 0.104

C=C(C)C(=C)[C@H]1C[C@@H](F)N(C(C)C)[C@@H]1NC(C)=O:

1: C1-C2-C4-C5 -172°; C2-C4-C6-C7 67°; C8-N10-C11-C12 -47°; N10-C14-N15-C16 122°; C14-N15-C16-C17 176°, 0.000
2: C1-C2-C4-C5 -176°; C2-C4-C6-C7 163°; C8-N10-C11-C12 -46°; N10-C14-N15-C16 105°; C14-N15-C16-C17 -176°, 0.043
3: C1-C2-C4-C5 -175°; C2-C4-C6-C7 159°; C8-N10-C11-C12 80°; N10-C14-N15-C16 108°; C14-N15-C16-C17 -177°, 0.046
4: C1-C2-C4-C5 177°; C2-C4-C6-C7 79°; C8-N10-C11-C12 -48°; N10-C14-N15-C16 133°; C14-N15-C16-C17 -175°, 0.091
5: C1-C2-C4-C5 -48°; C2-C4-C6-C7 172°; C8-N10-C11-C12 78°; N10-C14-N15-C16 106°; C14-N15-C16-C17 -180°, 0.127

C=C(C)[C@]1(CO)CCO[C@H]([N+](=O)[O-])C[C@H](CC(=O)c2nnn[nH]2)C1:

1: C1-C2-C4-C5 -104°; C2-C4-C5-O6 62°; C4-C5-O6-H32 -51°; O9-C10-N11-O12 -129°; C14-C15-C16-C17 69°, 0.000
2: C1-C2-C4-C5 19°; C2-C4-C5-O6 66°; C4-C5-O6-H32 -59°; O9-C10-N11-O12 162°; C14-C15-C16-C17 151°, 0.069
3: C1-C2-C4-C5 -6°; C2-C4-C5-O6 71°; C4-C5-O6-H32 129°; O9-C10-N11-O12 166°; C14-C15-C16-C17 66°; hydrogen bond O6-H···N20 2.02 Å, 0.085
4: C1-C2-C4-C5 133°; C2-C4-C5-O6 -52°; C4-C5-O6-H32 -68°; O9-C10-N11-O12 159°; C14-C15-C16-C17 175°, 0.119
5: C1-C2-C4-C5 -8°; C2-C4-C5-O6 -172°; C4-C5-O6-H32 -176°; O9-C10-N11-O12 -3°; C14-C15-C16-C17 165°, 0.229

C=C(C)[C@]1(CO)CCO[C@H]([N+](=O)[O-])C[C@@H](CC(=O)c2nnn[nH]2)C1:

1: C1-C2-C4-C5 130°; C2-C4-C5-O6 -175°; C4-C5-O6-H32 -174°; O9-C10-N11-O12 -15°; C14-C15-C16-C17 67°, 0.000
2: C1-C2-C4-C5 -68°; C2-C4-C5-O6 -59°; C4-C5-O6-H32 75°; O9-C10-N11-O12 49°; C14-C15-C16-C17 63°, 0.036
3: C1-C2-C4-C5 128°; C2-C4-C5-O6 -61°; C4-C5-O6-H32 -176°; O9-C10-N11-O12 -132°; C14-C15-C16-C17 63°, 0.047
4: C1-C2-C4-C5 -123°; C2-C4-C5-O6 62°; C4-C5-O6-H32 179°; O9-C10-N11-O12 -37°; C14-C15-C16-C17 61°, 0.084
5: C1-C2-C4-C5 -10°; C2-C4-C5-O6 -71°; C4-C5-O6-H32 174°; O9-C10-N11-O12 -38°; C14-C15-C16-C17 -67°, 0.115

C=C(C)[C@]1(CO)CCO[C@@H]([N+](=O)[O-])C[C@H](CC(=O)c2nnn[nH]2)C1:

1: C1-C2-C4-C5 42°; C2-C4-C5-O6 57°; C4-C5-O6-H32 -61°; O9-C10-N11-O12 -157°; C14-C15-C16-C17 69°, 0.000
2: C1-C2-C4-C5 -18°; C2-C4-C5-O6 -63°; C4-C5-O6-H32 56°; O9-C10-N11-O12 174°; C14-C15-C16-C17 -69°, 0.022
3: C1-C2-C4-C5 137°; C2-C4-C5-O6 -62°; C4-C5-O6-H32 55°; O9-C10-N11-O12 179°; C14-C15-C16-C17 65°, 0.037
4: C1-C2-C4-C5 -140°; C2-C4-C5-O6 67°; C4-C5-O6-H32 -55°; O9-C10-N11-O12 165°; C14-C15-C16-C17 -69°, 0.045
5: C1-C2-C4-C5 28°; C2-C4-C5-O6 60°; C4-C5-O6-H32 -59°; O9-C10-N11-O12 81°; C14-C15-C16-C17 -65°, 0.116